## Computed conformers (gas phase, atoms numbered as in the SMILES, hydrogens last, from a machine-learned potential, ±0.1 kcal/mol)

### NCc1c(/C=N\O)ccc(CCOCNC2CCCCC2)c1N

{"conformer": "1", "shape": "H24-N1-C2-C3 177°; N1-C2-C3-C4 -116°; C3-C4-C5-N6 -143°; C5-N6-O7-H29 176°; C9-C10-C11-C12 96°; N15 on C16 equatorial; hydrogen bond N23-H···N1 2.16 Å; hydrogen bond N23-H···O13 2.07 Å", "energy_above_the_lowest_kcal_per_mol": 0.00}
{"conformer": "2", "shape": "H24-N1-C2-C3 172°; N1-C2-C3-C4 -121°; C3-C4-C5-N6 127°; C5-N6-O7-H29 -178°; C9-C10-C11-C12 98°; N15 on C16 equatorial; hydrogen bond N23-H···N1 2.16 Å", "energy_above_the_lowest_kcal_per_mol": 2.10}
{"conformer": "3", "shape": "H24-N1-C2-C3 60°; N1-C2-C3-C4 -119°; C3-C4-C5-N6 -140°; C5-N6-O7-H29 177°; C9-C10-C11-C12 99°; N15 on C16 equatorial; hydrogen bond N23-H···N1 2.12 Å", "energy_above_the_lowest_kcal_per_mol": 2.83}

### NCc1c(CCO)cc(F)c2c1NCSC2

{"conformer": "1", "shape": "H17-N1-C2-C3 -61°; N1-C2-C3-C4 118°; C3-C4-C5-C6 86°; C4-C5-C6-O7 -179°; C5-C6-O7-H25 -176°; hydrogen bond N13-H···N1 2.05 Å", "energy_above_the_lowest_kcal_per_mol": 0.00}
{"conformer": "2", "shape": "H17-N1-C2-C3 -61°; N1-C2-C3-C4 119°; C3-C4-C5-C6 93°; C4-C5-C6-O7 -69°; C5-C6-O7-H25 171°; hydrogen bond N13-H···N1 2.03 Å", "energy_above_the_lowest_kcal_per_mol": 0.35}
{"conformer": "3", "shape": "H17-N1-C2-C3 -60°; N1-C2-C3-C4 117°; C3-C4-C5-C6 180°; C4-C5-C6-O7 69°; C5-C6-O7-H25 178°; hydrogen bond N13-H···N1 2.09 Å", "energy_above_the_lowest_kcal_per_mol": 0.71}
{"conformer": "4", "shape": "H17-N1-C2-C3 -177°; N1-C2-C3-C4 117°; C3-C4-C5-C6 -163°; C4-C5-C6-O7 -76°; C5-C6-O7-H25 -178°; hydrogen bond N13-H···N1 2.06 Å", "energy_above_the_lowest_kcal_per_mol": 2.23}
{"conformer": "5", "shape": "H17-N1-C2-C3 -59°; N1-C2-C3-C4 117°; C3-C4-C5-C6 -167°; C4-C5-C6-O7 -70°; C5-C6-O7-H25 -59°; hydrogen bond N13-H···N1 2.06 Å", "energy_above_the_lowest_kcal_per_mol": 2.24}

### NCc1c(CS)nsc1S

{"conformer": "1", "shape": "H11-N1-C2-C3 180°; N1-C2-C3-C4 123°; C3-C4-C5-S6 73°; C4-C5-S6-H17 57°; S8-C9-S10-H18 -152°", "energy_above_the_lowest_kcal_per_mol": 0.00}
{"conformer": "2", "shape": "H11-N1-C2-C3 178°; N1-C2-C3-C4 117°; C3-C4-C5-S6 -69°; C4-C5-S6-H17 167°; S8-C9-S10-H18 -148°", "energy_above_the_lowest_kcal_per_mol": 0.44}
{"conformer": "3", "shape": "H11-N1-C2-C3 67°; N1-C2-C3-C4 60°; C3-C4-C5-S6 73°; C4-C5-S6-H17 60°; S8-C9-S10-H18 -41°", "energy_above_the_lowest_kcal_per_mol": 0.70}
{"conformer": "4", "shape": "H11-N1-C2-C3 -59°; N1-C2-C3-C4 -93°; C3-C4-C5-S6 73°; C4-C5-S6-H17 58°; S8-C9-S10-H18 -3°", "energy_above_the_lowest_kcal_per_mol": 1.01}
{"conformer": "5", "shape": "H11-N1-C2-C3 -180°; N1-C2-C3-C4 122°; C3-C4-C5-S6 81°; C4-C5-S6-H17 -63°; S8-C9-S10-H18 -151°", "energy_above_the_lowest_kcal_per_mol": 1.40}